# Conformers (calculated, isolated molecules, atoms numbered as in the SMILES, hydrogens last, machine-learned potential, ±0.004 eV)

## O=C(Cc1cccs1)/N=C/C(F)F

| conformer | shape | energy above the lowest (eV) |
| --- | --- | --- |
| 1 | O1-C2-C3-C4 -114°; C2-C3-C4-C5 -105°; O1-C2-N9-C10 88°; N9-C10-C11-F12 126° | 0.000 |
| 2 | O1-C2-C3-C4 -113°; C2-C3-C4-C5 70°; O1-C2-N9-C10 82°; N9-C10-C11-F12 123° | 0.009 |
| 3 | O1-C2-C3-C4 -118°; C2-C3-C4-C5 70°; O1-C2-N9-C10 78°; N9-C10-C11-F12 124° | 0.012 |
| 4 | O1-C2-C3-C4 -17°; C2-C3-C4-C5 42°; O1-C2-N9-C10 51°; N9-C10-C11-F12 126° | 0.080 |

## O=C(Cc1cccs1)/N=C\C(F)F

| conformer | shape | energy above the lowest (eV) |
| --- | --- | --- |
| 1 | O1-C2-C3-C4 -113°; C2-C3-C4-C5 -98°; O1-C2-N9-C10 76°; N9-C10-C11-F12 -123° | 0.000 |
| 2 | O1-C2-C3-C4 105°; C2-C3-C4-C5 -75°; O1-C2-N9-C10 -77°; N9-C10-C11-F12 -123° | 0.006 |
| 3 | O1-C2-C3-C4 -16°; C2-C3-C4-C5 -98°; O1-C2-N9-C10 72°; N9-C10-C11-F12 164° | 0.074 |

## O=C(Cc1ccncc1)/N=C/[C@H]1CO1

| conformer | shape | energy above the lowest (eV) |
| --- | --- | --- |
| 1 | O1-C2-C3-C4 114°; C2-C3-C4-C5 107°; O1-C2-N10-C11 -72°; N10-C11-C12-C13 141° | 0.000 |
| 2 | O1-C2-C3-C4 -108°; C2-C3-C4-C5 -92°; O1-C2-N10-C11 65°; N10-C11-C12-C13 147° | 0.004 |
| 3 | O1-C2-C3-C4 -116°; C2-C3-C4-C5 -92°; O1-C2-N10-C11 54°; N10-C11-C12-C13 145° | 0.006 |
| 4 | O1-C2-C3-C4 93°; C2-C3-C4-C5 -75°; O1-C2-N10-C11 45°; N10-C11-C12-C13 147° | 0.026 |
| 5 | O1-C2-C3-C4 -11°; C2-C3-C4-C5 67°; O1-C2-N10-C11 51°; N10-C11-C12-C13 148° | 0.028 |

## O=C(Cc1ccncc1)/N=C\[C@H]1CO1

| conformer | shape | energy above the lowest (eV) |
| --- | --- | --- |
| 1 | O1-C2-C3-C4 -109°; C2-C3-C4-C5 79°; O1-C2-N10-C11 80°; N10-C11-C12-C13 135° | 0.000 |
| 2 | O1-C2-C3-C4 -17°; C2-C3-C4-C5 87°; O1-C2-N10-C11 87°; N10-C11-C12-C13 -52° | 0.026 |
| 3 | O1-C2-C3-C4 101°; C2-C3-C4-C5 92°; O1-C2-N10-C11 -75°; N10-C11-C12-C13 146° | 0.031 |
| 4 | O1-C2-C3-C4 -20°; C2-C3-C4-C5 -113°; O1-C2-N10-C11 68°; N10-C11-C12-C13 141° | 0.130 |